## Isomers of C13H14F3N (calculated, isolated molecules, 298.15 K, machine-learned potential, ±0.7 kcal/mol)

| isomer | relative enthalpy (kcal/mol) |
| --- | --- |
| CN(C)C=C=CCc1ccc(C(F)(F)F)cc1 | 25.1 |
| C=C(/C=C/c1ccc(C(F)(F)F)cc1)N(C)C | 6.9 |
| CN(C)/C=C/C=C/c1ccc(C(F)(F)F)cc1 | 3.2 |
| N=C(Cc1ccc(C(F)(F)F)cc1)C1CCC1 | 0.0 |